Calculated proton affinities (isolated molecules, 298.15 K, ±0.5 kcal/mol):

O=C(O)C=C=Cc1ccncc1

ion formed: atom | proton affinity (kcal/mol)
- O=C(O)C=C=Cc1cc[nH+]cc1: N | 225.6
- OC(=[OH+])C=C=Cc1ccncc1: O | 196.1

O=C(O)C(Br)Cc1ccccc1

- OC(=[OH+])C(Br)Cc1ccccc1: O | 195.8
- O=C([OH2+])C(Br)Cc1ccccc1: O | 176.6

C=Cc1ccnc(SC)c1

- C=Cc1cc[nH+]c(SC)c1: N | 226.9
- C=Cc1ccnc([SH+]C)c1: S | 200.9

NN(CC(F)F)c1ccc(C#Cc2ccc(CO)cn2)cc1

- NN(CC(F)F)c1ccc(C#Cc2ccc(CO)c[nH+]2)cc1: N | 235.2
- N[NH+](CC(F)F)c1ccc(C#Cc2ccc(CO)cn2)cc1: N | 215.3
- [NH3+]N(CC(F)F)c1ccc(C#Cc2ccc(CO)cn2)cc1: N | 213.6

CSCC(=O)N(C)C[N+](=O)[O-]

- CSCC(=[OH+])N(C)C[N+](=O)[O-]: O | 209.5
- C[SH+]CC(=O)N(C)C[N+](=O)[O-]: S | 202.2

CC(=O)Oc1cc(Cl)no1

- CC(=O)Oc1cc(Cl)[nH+]o1: N | 204.1
- CC(=[OH+])Oc1cc(Cl)no1: O | 183.4

O=C(O)c1ccncn1

- O=C(O)c1ccnc[nH+]1: N | 209.1
- O=C(O)c1cc[nH+]cn1: N | 205.3
- OC(=[OH+])c1ccncn1: O | 193.2

CC#CC=S

- CC#CC=[SH+]: S | 199.3

Cc1ncc(CO)s1

- Cc1[nH+]cc(CO)s1: N | 223.9

N#CC(N)(CO)CCF

- N#CC([NH3+])(CO)CCF: N | 211.7
- [NH+]#CC(N)(CO)CCF: N | 195.1